Computed isomers (gas phase, 298.15 K, from a machine-learned potential, ±0.01 eV)

C7H9F3O2

isomer: relative enthalpy (eV)
CO/C=C(/OC(F)(F)F)C1CC1: 0.000
CO/C=C(\OC(F)(F)F)C1CC1: 0.022

C11H12ClF2N3O4S

O=S(=O)(N[C@H]1OC[C@H]2CC[C@@]2(Cl)O1)c1cnc(C(F)F)cn1: 0.000
O=S(=O)(N[C@H]1OC[C@@H]2CC[C@]2(Cl)O1)c1cnc(C(F)F)cn1: 0.079
O=S(=O)(N[C@H]1OC[C@@H]2CC[C@@]2(Cl)O1)c1cnc(C(F)F)cn1: 0.588
O=S(=O)(N[C@H]1OC[C@H]2CC[C@]2(Cl)O1)c1cnc(C(F)F)cn1: 0.657

C6H13NS

CS[C@H]1C[N@]1C(C)C: 0.000
CS[C@H]1C[N@@]1C(C)C: 0.072

C3H4OS2

O=CC(=S)CS: 0.000
O=C=C(S)CS: 0.059

C12H19OPS

C#C[C@H]1CC[C@H](P(C)C)[C@@H]2SCOC[C@@H]21: 0.000
C#C[C@H]1CC[C@@H](P(C)C)[C@@H]2SCOC[C@@H]21: 0.028
C#C[C@H]1CC[C@H](P(C)C)[C@H]2SCOC[C@@H]21: 0.052
C#C[C@H]1CC[C@H](P(C)C)[C@@H]2SCOC[C@H]21: 0.104

C19H23NO4

O=C(OCO)[C@]1(C#Cc2ccccc2)C[C@H]2C[C@H](CO)C[C@H]2CN1: 0.000
O=C(OCO)[C@]1(C#Cc2ccccc2)C[C@H]2C[C@@H](CO)C[C@@H]2CN1: 0.007
O=C(OCO)[C@]1(C#Cc2ccccc2)C[C@H]2C[C@@H](CO)C[C@H]2CN1: 0.091
O=C(OCO)[C@]1(C#Cc2ccccc2)C[C@@H]2C[C@H](CO)C[C@H]2CN1: 0.132

C9H15NOSi

C=CO[C@H](/C=C\C#N)[Si](C)(C)C: 0.000
C=CO[C@H](/C=C/C#N)[Si](C)(C)C: 0.022

C9H10O4

O=C(O)[C@H](C[C@H]1CO1)c1ccco1: 0.000
O=C(O)[C@H](C[C@@H]1CO1)c1ccco1: 0.005